Calculated conformers (isolated molecules, atoms numbered as in the SMILES, hydrogens last, ±0.4 kJ/mol)

CSC(=O)CCC(=O)Cc1ccccc1:

| conformer | shape | energy above the lowest (kJ/mol) |
| --- | --- | --- |
| 1 | C1-S2-C3-O4 2°; S2-C3-C5-C6 -176°; C3-C5-C6-C7 -67°; C5-C6-C7-O8 -34°; C6-C7-C9-C10 54° | 0.00 |
| 2 | C1-S2-C3-O4 0°; S2-C3-C5-C6 -173°; C3-C5-C6-C7 66°; C5-C6-C7-O8 24°; C6-C7-C9-C10 -56° | 0.23 |
| 3 | C1-S2-C3-O4 1°; S2-C3-C5-C6 -155°; C3-C5-C6-C7 67°; C5-C6-C7-O8 1°; C6-C7-C9-C10 -77° | 1.00 |
| 4 | C1-S2-C3-O4 -2°; S2-C3-C5-C6 145°; C3-C5-C6-C7 170°; C5-C6-C7-O8 -10°; C6-C7-C9-C10 -78° | 3.74 |

CSC(=O)CCC(=O)OC(F)(F)F:

| conformer | shape | energy above the lowest (kJ/mol) |
| --- | --- | --- |
| 1 | C1-S2-C3-O4 1°; S2-C3-C5-C6 -167°; C3-C5-C6-C7 66°; C5-C6-C7-O8 12°; C6-C7-O9-C10 -179° | 0.00 |
| 2 | C1-S2-C3-O4 0°; S2-C3-C5-C6 -174°; C3-C5-C6-C7 67°; C5-C6-C7-O8 19°; C6-C7-O9-C10 -178° | 0.10 |
| 3 | C1-S2-C3-O4 1°; S2-C3-C5-C6 179°; C3-C5-C6-C7 -68°; C5-C6-C7-O8 -19°; C6-C7-O9-C10 177° | 0.27 |
| 4 | C1-S2-C3-O4 2°; S2-C3-C5-C6 -150°; C3-C5-C6-C7 -170°; C5-C6-C7-O8 7°; C6-C7-O9-C10 -178° | 3.57 |
| 5 | C1-S2-C3-O4 -1°; S2-C3-C5-C6 167°; C3-C5-C6-C7 176°; C5-C6-C7-O8 -4°; C6-C7-O9-C10 180° | 3.58 |

CSC(=O)CCC(=O)[SiH3]:

| conformer | shape | energy above the lowest (kJ/mol) |
| --- | --- | --- |
| 1 | C1-S2-C3-O4 1°; S2-C3-C5-C6 -167°; C3-C5-C6-C7 66°; C5-C6-C7-O8 15° | 0.00 |
| 2 | C1-S2-C3-O4 0°; S2-C3-C5-C6 -177°; C3-C5-C6-C7 -66°; C5-C6-C7-O8 -36° | 0.59 |
| 3 | C1-S2-C3-O4 0°; S2-C3-C5-C6 -178°; C3-C5-C6-C7 67°; C5-C6-C7-O8 27° | 0.67 |
| 4 | C1-S2-C3-O4 0°; S2-C3-C5-C6 179°; C3-C5-C6-C7 -180°; C5-C6-C7-O8 0° | 3.90 |
| 5 | C1-S2-C3-O4 0°; S2-C3-C5-C6 179°; C3-C5-C6-C7 -180°; C5-C6-C7-O8 0° | 4.09 |